A distorted molecule, computed positions (Å) and forces (kcal/mol/Å, ±0.2). Atoms in the order of the SMILES, hydrogens last

**C=C[C@@H](CF)N/C=C/C1CCC1**

Energy above the relaxed shape: 267.0 kcal/mol

{"atoms": ["C", "C", "C", "C", "F", "N", "C", "C", "C", "C", "C", "C", "H", "H", "H", "H", "H", "H", "H", "H", "H", "H", "H", "H", "H", "H", "H", "H"],
 "positions": [[2.465, 0.573, 3.107], [1.2, 0.595, 2.81], [0.154, -0.362, 2.697], [-0.693, -1.031, 3.903], [-1.534, -1.8, 3.559], [-0.538, -0.149, 1.476], [-0.181, 0.244, 0.388], [-0.907, -0.026, -0.838], [-0.026, 0.351, -2.24], [-0.079, -0.718, -3.216], [-0.441, 0.549, -4.313], [-0.865, 1.027, -3.179], [2.961, -0.514, 2.819], [3.065, 1.369, 3.283], [0.613, 1.632, 3.171], [0.635, -1.363, 2.347], [-0.015, -1.325, 4.546], [-1.305, -0.001, 4.15], [-1.579, -0.82, 1.387], [0.646, 0.702, 0.21], [-1.672, -0.633, -0.838], [0.824, 0.678, -1.96], [1.074, -1.305, -3.551], [-0.857, -1.542, -3.31], [-0.928, -0.04, -5.072], [0.699, 0.811, -4.777], [-0.677, 2.239, -3.2], [-2.089, 1.016, -3.064]],
 "forces": [[30.6, -147.0, -53.7], [-81.9, 129.8, 91.6], [36.2, -160.0, -61.0], [46.3, 326.8, -31.0], [-150.4, -180.0, -79.9], [-220.7, -102.5, 193.3], [-95.0, -24.0, -256.0], [196.1, 107.8, 19.3], [-212.3, -98.9, 108.1], [104.3, -104.3, -119.0], [172.5, -182.5, -193.4], [-156.6, 280.0, 126.1], [-17.3, 65.6, 25.6], [35.6, 50.6, 15.4], [38.4, -44.8, -31.7], [12.8, 16.8, 22.2], [71.9, -35.5, 83.0], [34.2, -45.6, 22.3], [94.3, 59.9, 13.9], [121.8, 69.2, -7.0], [-94.4, -70.6, -8.0], [134.7, 58.5, 32.8], [-75.2, 32.3, 28.6], [17.9, 31.8, 19.6], [-22.0, 24.1, -12.4], [-73.8, -2.0, 32.6], [-19.6, -44.5, 13.3], [71.6, -10.9, 5.0]]}